Enthalpies of isomers (calculated, gas phase, 298.15 K)

**C5H7NO4 (±0.2 kcal/mol)**

isomer,relative enthalpy (kcal/mol)
O=C(/C=C\C[N+](=O)[O-])CO,0.0
O=C(/C=C/C[N+](=O)[O-])CO,0.3

**C5H8F3NO2 (±0.5 kcal/mol)**

isomer,relative enthalpy (kcal/mol)
N=C(CC(F)(F)F)OCCO,24.2
COC(=O)CNCC(F)(F)F,17.2
N=C(CCO)OCC(F)(F)F,25.8
CCNC(=O)OCC(F)(F)F,2.4
CC(=O)NCOCC(F)(F)F,13.7
CCOC(=O)NCC(F)(F)F,0.0
CC(=O)OCNCC(F)(F)F,9.2
CCN(C=O)COC(F)(F)F,14.2

**C10H19NO3S (±0.7 kcal/mol)**

isomer,relative enthalpy (kcal/mol)
CC(C)(C)N1CC[C@@H](S(C)(=O)=O)CC1=O,0.0
CC(=O)NCC[C@@H](CS(C)(=O)=O)C1CC1,17.3
CS(=O)(=O)[C@@]12CCCO[C@@H]1CCCCN2,23.2
CS(=O)(=O)[C@@]12CCCC[C@H]1C[C@H](O)NC2,5.3
O=S(=O)(N[C@@H]1CCCO1)C1CCCCC1,6.5
CO[C@@H]1C[C@@H]2[C@H](O)CC[C@@]2(NO)CCS1,51.2